# Proton affinities (computed, isolated molecules, 298.15 K, ±0.4 kcal/mol)

## COOCCCl

{"ion_formed": "C[OH+]OCCCl", "atom": "O", "proton_affinity_kcal_per_mol": 186.6}
{"ion_formed": "CO[OH+]CCCl", "atom": "O", "proton_affinity_kcal_per_mol": 184.2}

## COOCCN

{"ion_formed": "COOCC[NH3+]", "atom": "N", "proton_affinity_kcal_per_mol": 223.3}

## COOCCO

{"ion_formed": "C[OH+]OCCO", "atom": "O", "proton_affinity_kcal_per_mol": 197.8}
{"ion_formed": "COOCC[OH2+]", "atom": "O", "proton_affinity_kcal_per_mol": 197.3}
{"ion_formed": "CO[OH+]CCO", "atom": "O", "proton_affinity_kcal_per_mol": 191.1}

## COOCCc1ccccc1

{"ion_formed": "C[OH+]OCCc1ccccc1", "atom": "O", "proton_affinity_kcal_per_mol": 195.6}
{"ion_formed": "CO[OH+]CCc1ccccc1", "atom": "O", "proton_affinity_kcal_per_mol": 194.3}